Bond dissociation enthalpy by substituent, computed (gas phase, 298.15 K, ±0.5 kcal/mol)

substituent: molecule, product, bond dissociation enthalpy (kcal/mol)
4-cyanophenyl: N#Cc1ccc(CC(O)(C#N)c2cccs2)cc1, N#Cc1ccc([CH]C(O)(C#N)c2cccs2)cc1 + [H], 91.9
4-fluorophenyl: N#CC(O)(Cc1ccc(F)cc1)c1cccs1, N#CC(O)([CH]c1ccc(F)cc1)c1cccs1 + [H], 93.6
dimethylamino: CN(C)CC(O)(C#N)c1cccs1, CN(C)[CH]C(O)(C#N)c1cccs1 + [H], 94.3
cyclobutyl: N#CC(O)(CC1CCC1)c1cccs1, N#CC(O)([CH]C1CCC1)c1cccs1 + [H], 100.2
chloro: N#CC(O)(CCl)c1cccs1, N#CC(O)([CH]Cl)c1cccs1 + [H], 100.4
H: CC(O)(C#N)c1cccs1, [CH2]C(O)(C#N)c1cccs1 + [H], 104.6

dimethylamino: CN(C)c1ccc(F)[nH]1, CN(C)c1c[c]c(F)[nH]1 + [H], 120.7
cyclopropyl: Fc1ccc(C2CC2)[nH]1, Fc1[c]cc(C2CC2)[nH]1 + [H], 121.0
methyl: Cc1ccc(F)[nH]1, Cc1c[c]c(F)[nH]1 + [H], 121.1
H: Fc1ccc[nH]1, Fc1[c]cc[nH]1 + [H], 121.2
hydroxymethyl: OCc1ccc(F)[nH]1, OCc1c[c]c(F)[nH]1 + [H], 121.3
phenyl: Fc1ccc(-c2ccccc2)[nH]1, Fc1[c]cc(-c2ccccc2)[nH]1 + [H], 121.3
vinyl: C=Cc1ccc(F)[nH]1, C=Cc1c[c]c(F)[nH]1 + [H], 121.4
chloro: Fc1ccc(Cl)[nH]1, Fc1[c]cc(Cl)[nH]1 + [H], 121.4
ethynyl: C#Cc1ccc(F)[nH]1, C#Cc1c[c]c(F)[nH]1 + [H], 121.5
nitro: O=[N+]([O-])c1ccc(F)[nH]1, O=[N+]([O-])c1c[c]c(F)[nH]1 + [H], 121.9
cyano: N#Cc1ccc(F)[nH]1, N#Cc1c[c]c(F)[nH]1 + [H], 122.0

phenyl: CC(=O)c1ccc(-c2ccccc2)s1, CC(=O)c1c[c]c(-c2ccccc2)s1 + [H], 115.1
ethyl: CCc1ccc(C(C)=O)s1, CCc1[c]cc(C(C)=O)s1 + [H], 115.4
methyl: CC(=O)c1ccc(C)s1, CC(=O)c1c[c]c(C)s1 + [H], 115.4
hydroxymethyl: CC(=O)c1ccc(CO)s1, CC(=O)c1c[c]c(CO)s1 + [H], 115.4
benzyl: CC(=O)c1ccc(Cc2ccccc2)s1, CC(=O)c1c[c]c(Cc2ccccc2)s1 + [H], 115.6
H: CC(=O)c1cccs1, CC(=O)c1c[c]cs1 + [H], 115.6
vinyl: C=Cc1ccc(C(C)=O)s1, C=Cc1[c]cc(C(C)=O)s1 + [H], 115.7
methylthio: CSc1ccc(C(C)=O)s1, CSc1[c]cc(C(C)=O)s1 + [H], 116.2
ethynyl: C#Cc1ccc(C(C)=O)s1, C#Cc1[c]cc(C(C)=O)s1 + [H], 116.6
bromo: CC(=O)c1ccc(Br)s1, CC(=O)c1c[c]c(Br)s1 + [H], 116.9
trifluoromethyl: CC(=O)c1ccc(C(F)(F)F)s1, CC(=O)c1c[c]c(C(F)(F)F)s1 + [H], 117.0
cyano: CC(=O)c1ccc(C#N)s1, CC(=O)c1c[c]c(C#N)s1 + [H], 117.1